## Reaction enthalpies from bond strengths (calculated, isolated molecules, 298.15 K, bond dissociation enthalpies in kcal/mol, from a machine-learned potential, ±0.6 kcal/mol)

C=Cc1cccc(C(=O)CC(N)=O)c1 + Cl (hydrogen chloride) → C=Cc1cccc(C(=O)CCl)c1 + NC=O (formamide)
Broken: C-C in C=Cc1cccc(C(=O)CC(N)=O)c1 83.0, Cl-H in Cl (hydrogen chloride) 103.0
Formed: C-Cl in C=Cc1cccc(C(=O)CCl)c1 75.6, C-H in NC=O (formamide) 93.8
ΔH = 186.0 - 169.4 = 16.6 kcal/mol